Conformers of CC(C)[C@]1(N)CCN[C@H]2CCC[C@@H](C(F)F)C[C@H]2C1, computed (isolated molecules, atoms numbered as in the SMILES, hydrogens last, ±0.1 kcal/mol):

conformer	shape	ΔE (kcal/mol)
1	C1-C2-C4-N5 -69°; C2-C4-N5-H27 -176°; C12-C13-C14-F15 -58°	0.00
2	C1-C2-C4-N5 54°; C2-C4-N5-H27 174°; C12-C13-C14-F15 -175°	0.21
3	C1-C2-C4-N5 -57°; C2-C4-N5-H27 -53°; C12-C13-C14-F15 62°; hydrogen bond N5-H···N8 2.20 Å	1.12
4	C1-C2-C4-N5 59°; C2-C4-N5-H27 -73°; C12-C13-C14-F15 -172°	1.41
5	C1-C2-C4-N5 178°; C2-C4-N5-H27 -62°; C12-C13-C14-F15 61°; hydrogen bond N5-H···N8 2.20 Å	1.47